Geometry and vibrations (computed, isolated molecules, Å, at the energy minimum)

C#C[C@@H]1CC[C@H](O)NC[C@H]1B(O)O, C8H14BNO3

27
C#C[C@@H]1CC[C@H](O)NC[C@H]1B(O)O C8H14BNO3
H -0.85 -1.97 1.35
H 1.44 0.55 -1.17
H 0.86 2.21 -1.11
H 1.35 -1.94 -0.41
H -2.20 3.27 2.02
C -0.70 -1.08 0.74
B 1.89 -1.02 1.15
H -0.78 1.27 -2.44
O 2.16 -1.89 0.15
N -0.43 -1.55 -0.64
C 0.48 -0.29 1.31
O -2.30 -0.98 -1.90
H 0.30 -0.17 2.38
C -0.50 1.99 1.23
C -1.41 2.66 1.64
H 3.68 -1.16 1.85
O 2.86 -0.71 2.06
H -1.52 1.15 -0.87
H -1.62 -0.50 0.79
C -0.69 0.78 -1.47
H -0.37 -1.02 -2.62
C 0.59 1.14 0.73
C -0.90 -0.71 -1.71
H -0.86 -2.45 -0.78
H 1.52 1.57 1.09
H -2.65 -0.37 -2.55
C 0.63 1.18 -0.81

Vibrational wavenumbers, cm⁻¹: 55, 72, 98, 118, 140, 188, 218, 240, 264, 280, 314, 327, 378, 413, 442, 490, 534, 572, 593, 605, 642, 647, 662, 716, 764, 809, 826, 879, 883, 926, 960, 985, 1009, 1023, 1044, 1061, 1066, 1112, 1136, 1151, 1169, 1223, 1232, 1241, 1280, 1300, 1314, 1346, 1354, 1367, 1380, 1385, 1406, 1424, 1440, 1458, 1491, 1493, 1513, 1520, 2163, 3011, 3028, 3037, 3042, 3046, 3049, 3088, 3092, 3092, 3450, 3461, 3529, 3826, 3847
Zero-point energy: 6.183 eV
Entropy at 298.15 K (vibrations below 60 cm^-1 counted as 60): 467.2 J/(mol K)
Rotational constants (GHz): 0.965, 0.717, 0.502

O=CN1CCC(CO)CC1, C7H13NO2

23
O=CN1CCC(CO)CC1 C7H13NO2
H -2.66 1.04 2.10
H 0.79 0.49 1.46
O -3.18 2.08 0.44
H 3.99 -1.16 -0.19
H -2.05 1.17 -1.40
C -2.58 1.20 1.02
H 2.56 -0.22 -1.75
N -1.74 0.30 0.44
H -1.28 -1.68 0.89
H 1.05 -1.25 1.54
H 0.31 1.57 -0.84
H 2.62 0.73 -0.25
H -1.28 -0.57 2.26
C 0.50 -0.47 1.02
C 0.04 0.58 -1.20
H -1.77 -0.58 -1.44
C -1.45 0.36 -0.98
C -1.00 -0.67 1.21
H 0.25 0.54 -2.27
O 3.05 -1.29 -0.04
C 0.86 -0.47 -0.46
H 0.62 -1.46 -0.87
C 2.34 -0.24 -0.67

Vibrational wavenumbers, cm⁻¹: 34, 99, 144, 189, 210, 253, 298, 312, 347, 367, 444, 463, 493, 585, 665, 810, 830, 840, 949, 977, 984, 1002, 1025, 1032, 1074, 1115, 1131, 1154, 1191, 1202, 1231, 1266, 1272, 1301, 1313, 1328, 1346, 1381, 1391, 1408, 1410, 1428, 1459, 1482, 1485, 1495, 1498, 1506, 1526, 1745, 2978, 2994, 3009, 3012, 3018, 3028, 3032, 3041, 3082, 3097, 3108, 3136, 3862
Zero-point energy: 5.510 eV
Entropy at 298.15 K (vibrations below 60 cm^-1 counted as 60): 406.8 J/(mol K)
Rotational constants (GHz): 3.370, 0.694, 0.624

O[C@@H]1NCC[C@@H]1/C=N/C1CCCCC1, C11H20N2O

34
O[C@@H]1NCC[C@@H]1/C=N/C1CCCCC1 C11H20N2O
C 0.34 -0.63 -2.40
C 0.59 2.46 3.74
H 0.39 -3.40 -2.66
H 1.54 -0.01 1.29
C -0.31 -1.53 -3.45
H 2.65 2.42 3.44
C 0.23 2.15 1.36
H 0.50 0.37 -2.79
H -1.57 -3.85 -1.21
N 0.19 0.23 -0.14
H -2.41 -2.46 -1.87
H -1.06 -3.55 -3.64
H -1.47 -0.09 -1.38
H -1.39 -1.88 0.31
H 2.39 2.16 1.00
N 1.80 2.66 2.93
H 0.70 1.65 4.47
C -0.76 -1.95 -0.58
C -0.50 2.10 2.72
C -0.51 -0.56 -1.14
C -0.39 1.27 0.32
H 1.32 -1.03 -2.13
C 1.67 1.85 1.75
H -1.39 1.55 -0.03
O 1.85 0.48 2.07
H 0.20 3.18 0.98
H 0.32 -1.59 -4.34
H -1.35 2.79 2.75
H 0.19 -2.38 -0.26
H -0.87 1.09 2.90
H -1.26 -1.09 -3.77
H 0.36 3.37 4.28
C -1.42 -2.85 -1.62
C -0.57 -2.93 -2.89

Vibrational wavenumbers, cm⁻¹: 25, 48, 65, 72, 110, 152, 183, 229, 243, 292, 328, 366, 423, 435, 445, 472, 492, 548, 626, 658, 713, 738, 799, 813, 823, 857, 864, 891, 904, 918, 936, 947, 969, 986, 996, 1015, 1052, 1065, 1070, 1094, 1111, 1124, 1131, 1141, 1152, 1185, 1211, 1215, 1254, 1263, 1273, 1290, 1292, 1295, 1317, 1334, 1339, 1346, 1372, 1377, 1378, 1383, 1384, 1388, 1389, 1419, 1450, 1467, 1487, 1492, 1494, 1498, 1500, 1512, 1535, 1717, 2944, 2995, 3018, 3020, 3026, 3028, 3031, 3038, 3042, 3052, 3072, 3076, 3078, 3079, 3081, 3083, 3086, 3124, 3555, 3654
Zero-point energy: 8.385 eV
Entropy at 298.15 K (vibrations below 60 cm^-1 counted as 60): 484.6 J/(mol K)
Rotational constants (GHz): 1.939, 0.281, 0.276